# Calculated bond lengths and angles (gas phase, atoms numbered as in the SMILES, hydrogens last)

## O=C(/C=C/[C@H](O)F)[C@H]1CO1

bond,length (Å)
O1=C2,1.214
C2-C3,1.486
C3=C4,1.333
C4-C5,1.496
C5-O6,1.381
C5-F7,1.381
C2-C8,1.495
C8-C9,1.469
C9-O10,1.420
O10-C8,1.428
C3-H11,1.080
C4-H12,1.084
C5-H13,1.089
O6-H14,0.961
C8-H15,1.082
C9-H16,1.083
C9-H17,1.081

angle,value (degrees)
O1-C2-C3,123.2
O1-C2-C8,119.5
C3-C2-C8,117.3
C2-C3-C4,119.9
C3-C4-C5,124.1
C4-C5-O6,112.2
C4-C5-F7,109.5
O6-C5-F7,109.9
C2-C8-C9,119.8
C2-C8-O10,117.0
C9-C8-O10,58.7
C8-C9-O10,59.2
C9-O10-C8,62.1

## O=C(/C=C/[C@H](O)F)[C@@H]1CO1

bond,length (Å)
O1=C2,1.214
C2-C3,1.486
C3=C4,1.333
C4-C5,1.492
C5-O6,1.378
C5-F7,1.386
C2-C8,1.495
C8-C9,1.469
C9-O10,1.421
O10-C8,1.428
C3-H11,1.082
C4-H12,1.085
C5-H13,1.087
O6-H14,0.962
C8-H15,1.082
C9-H16,1.083
C9-H17,1.081

angle,value (degrees)
O1-C2-C3,123.0
O1-C2-C8,119.6
C3-C2-C8,117.5
C2-C3-C4,120.1
C3-C4-C5,123.2
C4-C5-O6,113.0
C4-C5-F7,107.4
O6-C5-F7,109.5
C2-C8-C9,119.5
C2-C8-O10,117.1
C9-C8-O10,58.7
C8-C9-O10,59.2
C9-O10-C8,62.1

## O=C(/C=C\[C@H](O)F)CCl

bond,length (Å)
O1=C2,1.217
C2-C3,1.478
C3=C4,1.339
C4-C5,1.514
C5-O6,1.363
C5-F7,1.395
C2-C8,1.515
C8-Cl9,1.781
C3-H10,1.081
C4-H11,1.082
C5-H12,1.087
O6-H13,0.972
C8-H14,1.084
C8-H15,1.087

angle,value (degrees)
O1-C2-C3,124.1
O1-C2-C8,119.1
C3-C2-C8,116.8
C2-C3-C4,125.5
C3-C4-C5,127.6
C4-C5-O6,115.2
C4-C5-F7,106.9
O6-C5-F7,110.6
C2-C8-Cl9,110.0

## O=C(/C=C/C(O)O)[C@H]1CO1

bond,length (Å)
O1=C2,1.215
C2-C3,1.485
C3=C4,1.334
C4-C5,1.496
C5-O6,1.406
C5-O7,1.401
C2-C8,1.496
C8-C9,1.469
C9-O10,1.421
O10-C8,1.428
C3-H11,1.080
C4-H12,1.083
C5-H13,1.092
O6-H14,0.962
O7-H15,0.960
C8-H16,1.082
C9-H17,1.083
C9-H18,1.081

angle,value (degrees)
O1-C2-C3,123.4
O1-C2-C8,119.2
C3-C2-C8,117.4
C2-C3-C4,119.8
C3-C4-C5,124.5
C4-C5-O6,111.0
C4-C5-O7,108.9
O6-C5-O7,111.8
C2-C8-C9,119.6
C2-C8-O10,117.3
C9-C8-O10,58.7
C8-C9-O10,59.2
C9-O10-C8,62.1

## O=C(/C=C/C(O)O)CCl

bond,length (Å)
O1=C2,1.212
C2-C3,1.484
C3=C4,1.334
C4-C5,1.496
C5-O6,1.400
C5-O7,1.406
C2-C8,1.516
C8-Cl9,1.782
C3-H10,1.081
C4-H11,1.083
C5-H12,1.092
O6-H13,0.960
O7-H14,0.962
C8-H15,1.083
C8-H16,1.088

angle,value (degrees)
O1-C2-C3,123.3
O1-C2-C8,119.8
C3-C2-C8,116.9
C2-C3-C4,120.2
C3-C4-C5,124.4
C4-C5-O6,108.8
C4-C5-O7,110.9
O6-C5-O7,111.8
C2-C8-Cl9,110.5

## O=C(/C=C\C(O)O)CCl

bond,length (Å)
O1=C2,1.219
C2-C3,1.472
C3=C4,1.340
C4-C5,1.505
C5-O6,1.407
C5-O7,1.393
C2-C8,1.516
C8-Cl9,1.779
C3-H10,1.081
C4-H11,1.083
C5-H12,1.095
O6-H13,0.965
O7-H14,0.960
C8-H15,1.089
C8-H16,1.084

angle,value (degrees)
O1-C2-C3,123.8
O1-C2-C8,118.6
C3-C2-C8,117.5
C2-C3-C4,123.8
C3-C4-C5,125.6
C4-C5-O6,112.2
C4-C5-O7,106.1
O6-C5-O7,108.1
C2-C8-Cl9,111.8